Bonds broken and formed (calculated, isolated molecules, 298.15 K, bond dissociation enthalpies in kcal/mol, machine-learned potential, ±0.6 kcal/mol):

C#CC1CC1c1ccc(C#N)cc1 + hydrogen chloride (Cl) → C#CC1(Cl)CC1c1ccc(C#N)cc1 + hydrogen ([H][H]); broken C-H in C#CC1CC1c1ccc(C#N)cc1 98.0, Cl-H in hydrogen chloride (Cl) 103.0; formed C-Cl in C#CC1(Cl)CC1c1ccc(C#N)cc1 78.8, H-H in hydrogen ([H][H]) 104.1; ΔH 201.0 - 182.9 = 18.1 kcal/mol

COCNc1cccc(C(F)(F)F)c1 + hydrogen chloride (Cl) → COCCl + Nc1cccc(C(F)(F)F)c1; broken C-N in COCNc1cccc(C(F)(F)F)c1 75.6, Cl-H in hydrogen chloride (Cl) 103.0; formed C-Cl in COCCl 83.4, N-H in Nc1cccc(C(F)(F)F)c1 92.4; ΔH 178.6 - 175.8 = 2.8 kcal/mol

CCC(=S)Cc1ccco1 + bromine (BrBr) → 2-bromofuran (Brc1ccco1) + CCC(=S)CBr; broken C-C in CCC(=S)Cc1ccco1 93.4, Br-Br in bromine (BrBr) 46.0; formed C-Br in 2-bromofuran (Brc1ccco1) 85.9, C-Br in CCC(=S)CBr 51.0; ΔH 139.4 - 136.9 = 2.5 kcal/mol